**Tautomeric equilibria, calculated (gas phase, 298.15 K, ±2 kJ/mol)**

tautomer A: tautomer B, ΔH (A to B) (kJ/mol), ΔG (A to B) (kJ/mol), B at equilibrium (%)
- COC(O)=CN=C(O)OCN(C)C: COC(=O)CNC(=O)OCN(C)C, -167.7, -169.4, >99
- COC(=O)CN=C(O)OCN(C)C: COC(=O)CNC(=O)OCN(C)C, -74.2, -78.3, >99
- COC(O)=CNC(=O)OCN(C)C: COC(=O)CNC(=O)OCN(C)C, -90.4, -93.1, >99